Calculated positions (pm), relaxed molecules. Atoms in the order of the SMILES, hydrogens last

21
C6H12O3
C -212.2 47.3 -59.0
C -95.0 -16.3 -54.8
C -54.2 -117.5 -157.7
C 4.2 9.3 56.5
O -38.5 117.3 134.1
C 22.8 -112.7 146.3
O 108.2 -79.1 254.4
O 134.4 32.5 4.6
C 144.9 149.7 -74.7
H -239.2 119.6 16.3
H -282.4 27.1 -138.7
H 42.6 -92.6 -201.1
H -128.2 -122.6 -237.3
H -44.7 -217.1 -114.2
H 8.0 108.5 218.2
H 63.0 -196.0 88.6
H -73.2 -140.6 189.1
H 192.7 -55.0 215.2
H 248.4 155.7 -106.9
H 79.7 144.1 -162.1
H 118.9 238.4 -17.0

SMILES: C=C(C)[C@@](O)(CO)OC


21
C5H9NO6
C -192.7 34.5 -149.2
O -115.2 6.1 -31.1
C -153.3 73.9 77.4
O -245.0 151.7 80.7
C -70.8 41.7 201.0
O 42.2 -38.9 179.8
C 147.8 29.6 117.1
O 228.3 -63.6 50.1
C 163.5 -138.3 -44.9
N 138.3 -60.9 -173.4
O 80.2 -124.1 -260.3
O 174.8 54.7 -181.5
H -147.9 -24.8 -227.9
H -296.3 6.4 -132.6
H -187.1 140.5 -172.3
H -45.7 137.0 248.3
H -136.0 -12.6 269.2
H 109.1 104.2 47.4
H 213.1 76.0 190.9
H 227.4 -220.9 -74.2
H 64.9 -172.2 -14.5

SMILES: COC(=O)COCOC[N+](=O)[O-]


17
C6H10Si
C 177.0 7.4 46.3
C 61.2 -41.9 91.3
C 33.2 -59.9 237.4
C -49.4 -82.4 0.0
C -22.1 -123.8 -140.1
C -73.4 -4.7 -130.4
Si -124.2 158.8 -196.0
H 255.3 36.7 114.8
H 195.8 19.8 -59.5
H 117.5 -28.2 298.5
H -54.7 -2.3 267.0
H 11.5 -164.5 259.8
H -136.3 -123.9 50.3
H 22.7 -199.5 -201.8
H -41.9 263.3 -132.9
H -266.0 182.4 -162.9
H -106.3 162.5 -342.2

SMILES: C=C(C)[C@@H]1C=C1[SiH3]


22
C6H13NO2
C 243.4 11.8 221.2
C 156.6 -36.8 108.0
O 116.5 -152.6 103.8
N 125.1 54.7 13.6
C 42.0 23.9 -101.4
C -106.6 52.3 -81.1
C -181.4 22.9 -210.5
C -164.1 -28.9 34.8
O -150.2 -168.0 16.0
H 320.3 -62.5 239.9
H 289.6 108.2 201.4
H 181.9 19.5 310.6
H 159.8 148.2 25.2
H 56.0 -81.7 -124.2
H 79.4 81.4 -186.1
H -118.2 158.3 -55.7
H -174.9 -83.3 -234.0
H -286.8 48.7 -200.8
H -140.3 79.5 -294.1
H -270.8 -8.1 42.7
H -117.6 2.3 128.9
H -59.6 -190.0 42.0

SMILES: CC(=O)NC[C@@H](C)CO


13
C2H4ClO5P
O -104.1 72.0 -118.3
C -34.1 90.0 -22.7
C -2.9 221.5 43.7
Cl -88.9 355.7 -30.2
O 29.8 -9.3 44.2
P 37.4 -159.0 -21.0
O 137.1 -168.2 -125.6
O 62.6 -244.3 107.8
O -111.2 -194.8 -52.9
H -29.7 214.9 148.7
H 104.2 238.9 36.3
H 148.3 -287.8 103.7
H -148.8 -129.4 -113.7

SMILES: O=C(CCl)OP(=O)(O)O


11
C4H4F2O
O -82.2 -33.8 -307.6
C -88.4 -19.1 -192.1
C -93.9 -6.6 -60.8
F -196.1 65.8 -8.3
C 6.6 -59.4 34.9
C 86.1 50.2 103.0
F 166.7 113.5 9.9
H 75.0 -126.0 -17.6
H -44.5 -118.5 111.4
H 20.3 125.2 146.8
H 150.5 8.6 180.1

SMILES: O=C=C(F)CCF